# Conformers of C=CCCN(C)C(=O)CS(C)(=O)=O, computed (gas phase, atoms numbered as in the SMILES, hydrogens last, ±0.004 eV)

conformer	shape	ΔE (eV)
1	C1-C2-C3-C4 -115°; C2-C3-C4-N5 65°; C3-C4-N5-C6 75°; C4-N5-C7-O8 -2°; N5-C7-C9-S10 -95°	0.000
2	C1-C2-C3-C4 -113°; C2-C3-C4-N5 -55°; C3-C4-N5-C6 95°; C4-N5-C7-O8 -2°; N5-C7-C9-S10 -96°	0.015
3	C1-C2-C3-C4 -117°; C2-C3-C4-N5 -177°; C3-C4-N5-C6 -85°; C4-N5-C7-O8 3°; N5-C7-C9-S10 93°	0.038
4	C1-C2-C3-C4 -114°; C2-C3-C4-N5 61°; C3-C4-N5-C6 -97°; C4-N5-C7-O8 -179°; N5-C7-C9-S10 -115°	0.042
5	C1-C2-C3-C4 -114°; C2-C3-C4-N5 61°; C3-C4-N5-C6 -105°; C4-N5-C7-O8 2°; N5-C7-C9-S10 -90°	0.043